One bond to hydrogen stretched or pressed: calculated positions (Å) and forces (eV/Å, ±0.009); atoms in the order of the SMILES, hydrogens last

| molecule | bond | relaxed length (Å) | length (Å) | force on H, away from its neighbour (eV/Å) | energy above the relaxed shape (eV) |
| --- | --- | --- | --- | --- | --- |
| N#CCCNC(=O)[C@@H](N)C(F)F | N9–H19 | 1.01 | 0.89 | 7.94 | 0.42 |
| C=C[C@@H](Br)S/C=C/CC | C1–H11 | 1.08 | 1.30 | -4.18 | 0.55 |

N#CCCNC(=O)[C@@H](N)C(F)F

atom x y z Fx Fy Fz
N1 -0.98 -3.22 1.27 -0.01 -0.01 0.00
C2 -0.26 -2.42 1.70 0.00 0.01 0.00
C3 0.66 -1.40 2.18 0.01 -0.01 0.02
C4 1.65 -1.01 1.08 0.03 -0.02 -0.02
N5 0.98 -0.48 -0.08 -0.01 -0.02 -0.01
C6 0.48 0.77 -0.07 0.00 0.03 0.00
O7 0.63 1.55 0.86 0.00 -0.01 0.00
C8 -0.26 1.18 -1.34 0.12 0.04 -0.04
N9 -0.63 0.03 -2.14 6.13 3.51 -2.99
C10 -1.44 2.05 -0.94 0.00 0.02 -0.01
F11 -2.39 1.29 -0.34 0.00 -0.02 -0.01
F12 -2.00 2.57 -2.07 0.00 -0.01 0.01
H13 1.20 -1.78 3.05 -0.01 0.00 -0.01
H14 0.10 -0.52 2.48 -0.01 0.01 0.00
H15 2.33 -0.25 1.47 -0.01 0.00 0.00
H16 2.24 -1.87 0.77 -0.01 0.02 0.00
H17 0.75 -1.05 -0.87 0.01 0.01 0.02
H18 0.42 1.80 -1.91 0.00 0.01 0.03
H19 -1.36 -0.36 -1.81 -6.41 -3.56 3.06
H20 -0.86 0.32 -3.08 0.15 0.03 -0.03
H21 -1.17 2.86 -0.27 0.00 -0.02 -0.02

C=C[C@@H](Br)S/C=C/CC

atom x y z Fx Fy Fz
C1 -2.83 1.42 3.30 1.92 -2.25 2.24
C2 -2.60 1.39 1.98 0.22 -0.25 0.21
C3 -1.58 0.50 1.37 -0.01 0.00 -0.03
Br4 -2.50 -0.77 0.17 0.00 0.00 0.00
S5 -0.35 1.48 0.51 0.00 0.02 0.00
C6 0.77 0.22 0.04 0.03 -0.02 -0.03
C7 1.34 0.18 -1.17 -0.02 0.00 0.05
C8 2.38 -0.81 -1.57 0.00 0.01 -0.03
C9 1.96 -1.61 -2.79 0.01 -0.02 0.03
H10 -3.56 2.09 3.72 0.04 -0.07 0.18
H11 -2.17 0.65 4.11 -2.11 2.49 -2.61
H12 -3.15 2.03 1.31 -0.05 0.05 0.02
H13 -1.10 -0.13 2.11 -0.02 0.01 0.01
H14 1.05 -0.49 0.82 -0.01 0.01 -0.01
H15 1.02 0.90 -1.91 0.00 0.00 -0.01
H16 2.59 -1.47 -0.73 0.00 0.00 0.01
H17 3.31 -0.27 -1.79 0.00 -0.01 0.00
H18 2.73 -2.31 -3.09 0.00 0.01 0.00
H19 1.05 -2.17 -2.59 0.00 0.00 0.00
H20 1.76 -0.95 -3.64 0.00 0.01 -0.01